## Conformers, calculated (isolated molecules, atoms numbered as in the SMILES, hydrogens last, machine-learned potential, ±0.4 kJ/mol)

### CN[C@H](O)[C@@H](O)O[C@]1(CC/C=N/O)CC[C@H](F)C1

conformer: shape | ΔE (kJ/mol)
1: C1-N2-C3-O4 -63°; N2-C3-O4-H24 -72°; N2-C3-C5-O6 -53°; C3-C5-O6-H26 36°; C3-C5-O7-C8 146°; hydrogen bond O6-H···N2 2.15 Å | 0.0
2: C1-N2-C3-O4 45°; N2-C3-O4-H24 -79°; N2-C3-C5-O6 -41°; C3-C5-O6-H26 26°; C3-C5-O7-C8 149°; hydrogen bond O4-H···O7 2.16 Å; hydrogen bond O6-H···N2 1.99 Å | 0.3
3: C1-N2-C3-O4 46°; N2-C3-O4-H24 -87°; N2-C3-C5-O6 -42°; C3-C5-O6-H26 29°; C3-C5-O7-C8 154°; hydrogen bond O4-H···O7 2.09 Å; hydrogen bond O6-H···N2 2.03 Å | 19.1
4: C1-N2-C3-O4 -160°; N2-C3-O4-H24 -160°; N2-C3-C5-O6 37°; C3-C5-O6-H26 -10°; C3-C5-O7-C8 151°; hydrogen bond O4-H···O7 2.04 Å; hydrogen bond O6-H···N2 2.02 Å | 19.8
5: C1-N2-C3-O4 -124°; N2-C3-O4-H24 -51°; N2-C3-C5-O6 -65°; C3-C5-O6-H26 55°; C3-C5-O7-C8 140°; hydrogen bond O4-H···N12 2.04 Å | 21.4

### CN[C@H](O)[C@@H](O)O[C@]1(CC/C=N\O)CC[C@@H](F)C1

1: C1-N2-C3-O4 45°; N2-C3-O4-H24 -89°; N2-C3-C5-O6 -41°; C3-C5-O6-H26 27°; C3-C5-O7-C8 169°; hydrogen bond O4-H···O7 2.06 Å; hydrogen bond O6-H···N2 2.02 Å | 0.0
2: C1-N2-C3-O4 -78°; N2-C3-O4-H24 -49°; N2-C3-C5-O6 -57°; C3-C5-O6-H26 -163°; C3-C5-O7-C8 137°; hydrogen bond O6-H···O13 1.90 Å | 2.6
3: C1-N2-C3-O4 -60°; N2-C3-O4-H24 176°; N2-C3-C5-O6 64°; C3-C5-O6-H26 46°; C3-C5-O7-C8 175°; hydrogen bond O6-H···O4 2.25 Å | 5.9
4: C1-N2-C3-O4 -72°; N2-C3-O4-H24 -41°; N2-C3-C5-O6 178°; C3-C5-O6-H26 -39°; C3-C5-O7-C8 161°; hydrogen bond O6-H···O4 2.22 Å | 13.5
5: C1-N2-C3-O4 -170°; N2-C3-O4-H24 41°; N2-C3-C5-O6 -91°; C3-C5-O6-H26 59°; C3-C5-O7-C8 150° | 16.4